## Geometry, computed (isolated molecules, Å, at the energy minimum)

28
C10H12BNO4
H -0.766 -0.970 -1.968
H 1.027 1.003 1.267
C -0.081 -0.118 -1.896
N -1.224 -2.280 5.258
C -1.020 -1.094 2.961
B 2.406 0.570 -1.515
H 0.832 -0.127 3.457
C 1.326 -0.586 -1.566
H 4.016 1.228 -0.674
C 0.175 0.368 1.472
H -2.657 -0.779 0.011
C -0.803 0.184 0.496
H 1.625 -1.288 -2.351
C -0.659 0.838 -0.853
C -1.894 -0.644 0.764
C 0.074 -0.267 2.701
O -1.913 1.242 -1.395
H 0.009 1.702 -0.772
H 1.321 -1.154 -0.637
H -2.849 -1.923 2.203
H -0.893 0.965 -3.279
H 1.624 1.546 -2.963
C -2.006 -1.281 1.991
H -2.282 1.934 -0.842
O -0.033 0.550 -3.157
O 2.386 1.624 -2.373
C -1.133 -1.750 4.232
O 3.392 0.505 -0.574
SMILES: N#Cc1ccc([C@H](O)[C@@H](O)CB(O)O)cc1

29
C12H13NO3
C 0.173 0.836 1.992
H -2.709 0.711 -1.115
C 2.398 -0.063 2.180
H -0.652 -1.434 -0.441
O -2.594 -0.007 0.814
C 1.223 0.389 2.781
H 1.137 0.384 3.858
C -1.514 -1.067 -0.999
H -2.011 -0.708 -3.113
H -0.472 1.529 -1.264
N 4.359 -0.913 3.648
C 2.521 -0.059 0.790
C 0.282 0.834 0.601
H -2.857 0.844 1.177
C -0.861 1.296 -0.270
H -0.153 -2.065 -4.091
H 1.545 0.383 -1.068
C 1.465 0.389 0.010
O -1.526 2.430 0.284
C -1.979 0.261 -0.431
O 0.051 -0.371 -2.823
C 3.484 -0.532 2.993
H -0.872 3.108 0.466
C -0.108 -1.776 -3.049
H 3.437 -0.402 0.332
H -2.327 -1.781 -0.856
C -1.192 -0.994 -2.461
H 0.488 -2.408 -2.402
H -0.735 1.186 2.458
SMILES: N#Cc1ccc([C@H](O)[C@H](O)C[C@@H]2CO2)cc1

29
C12H13NO3
C -1.452 0.479 1.479
H 0.988 -2.110 1.162
H 0.181 2.534 -0.652
C 1.544 -0.359 0.086
O 1.853 1.810 1.052
H 1.425 0.088 -0.909
H 2.757 1.480 0.991
O 2.923 -0.506 0.391
C 1.246 -2.699 -0.866
H 3.261 -1.202 -0.188
H 1.604 -1.314 -2.551
C 0.817 -1.690 0.168
H -1.255 -0.256 2.248
C -4.366 2.146 -0.114
H 1.485 -3.082 -3.022
N -5.459 2.433 -0.368
H 0.874 -3.704 -0.705
C 1.611 -2.349 -2.237
H -2.157 3.156 -1.211
C -1.953 2.403 -0.464
H -0.259 -1.536 0.057
H 1.076 0.203 2.094
C -2.763 0.821 1.178
H -3.588 0.357 1.698
O 2.627 -2.680 -1.275
C -3.014 1.785 0.201
C -0.648 2.048 -0.158
C 1.029 0.665 1.100
C -0.387 1.079 0.811
SMILES: N#Cc1ccc([C@H](O)[C@@H](O)C[C@H]2CO2)cc1

29
C12H13NO3
C 3.078 -3.597 -0.116
C 2.333 -1.719 1.270
C 1.046 0.080 0.297
C -2.817 0.300 -2.162
C -1.063 1.174 1.131
N 3.635 -4.606 -0.228
H 1.825 -2.255 -2.045
H -2.775 -0.782 -2.127
C -2.045 0.368 0.298
H 1.634 -0.010 2.357
H 0.146 1.848 -0.514
C 1.665 -0.510 1.400
H -2.938 0.208 0.905
H -2.867 2.053 -0.852
O -1.544 0.950 -2.079
H 2.815 -2.177 2.121
H -0.975 2.988 1.761
H -0.876 0.645 2.073
O -1.664 2.427 1.389
H 0.615 -0.101 -1.794
O 0.984 2.272 1.338
C -2.453 1.060 -0.970
C 1.107 -0.554 -0.944
C 2.386 -2.348 0.025
H -3.498 0.727 -2.886
C 1.773 -1.764 -1.084
C 0.297 1.378 0.460
H 1.796 2.555 0.913
H -1.622 -0.610 0.063
SMILES: N#Cc1ccc([C@H](O)[C@@H](O)C[C@@H]2CO2)cc1

24
C10H10ClNO2
N -3.289 0.110 -4.404
H -0.082 0.299 2.177
H -0.554 1.795 -3.070
H 0.794 1.999 -0.995
C -0.032 1.305 -1.044
O 2.590 -0.064 2.315
C 1.739 -0.301 1.207
H 0.775 -1.956 0.201
C -0.345 0.537 0.077
H 2.347 -2.341 0.943
C 0.510 0.614 1.311
H 1.700 1.899 2.093
H 2.304 0.010 0.325
Cl 0.602 -2.415 2.504
O 0.961 1.942 1.476
C -0.790 1.198 -2.201
C -1.433 -0.333 0.031
H 2.227 -0.547 3.066
C 1.428 -1.774 1.049
H -3.041 -1.122 -1.159
H -1.687 -0.921 0.904
C -2.196 -0.451 -1.123
C -2.657 0.203 -3.438
C -1.872 0.316 -2.243
SMILES: N#Cc1ccc([C@H](O)[C@@H](O)CCl)cc1

24
C10H10FNO2
H 2.118 -1.381 1.982
C -0.581 0.701 -2.795
O 1.890 -1.212 1.062
H 0.947 -1.748 -1.015
C -0.515 1.732 -1.855
N -1.684 1.133 -5.101
C 0.528 -0.783 -1.254
C 0.070 1.495 -0.622
H -0.916 2.705 -2.099
C -1.189 0.938 -4.072
C 0.086 -0.029 2.135
C -0.053 -0.555 -2.495
H 0.112 -0.517 4.012
O 0.770 -0.291 3.348
H -0.099 -1.343 -3.232
C 1.172 0.001 1.058
F -1.775 -1.154 3.009
C 0.588 0.238 -0.309
C -0.957 -1.093 1.882
H -0.499 -2.071 1.751
H -1.581 -0.847 1.026
H -0.405 0.949 2.179
H 0.133 2.299 0.100
H 1.838 0.834 1.307
SMILES: N#Cc1ccc([C@H](O)[C@H](O)CF)cc1